Heats of reaction (calculated, isolated molecules, 298.15 K, from a machine-learned potential, ±0.6 kcal/mol)

{"reaction": "C#CC(C)CC(=O)OC + chlorine, ClCl = C#CC(C)CC(=O)OCCl + hydrogen chloride, Cl", "type": "chlorination of a saturated carbon", "heat_of_reaction_kcal_per_mol": -26.4, "gibbs_energy_of_reaction_kcal_per_mol": -25.5}
{"reaction": "C#CC(C)CC(=O)OC + chlorine, ClCl = C#CC(CCl)CC(=O)OC + hydrogen chloride, Cl", "type": "chlorination of a saturated carbon", "heat_of_reaction_kcal_per_mol": -27.8, "gibbs_energy_of_reaction_kcal_per_mol": -27.0}